## Conformers of CS(=O)(=O)c1cnc(/C=C(\NO)c2ccccn2)nn1 (calculated, gas phase, atoms numbered as in the SMILES, hydrogens last, machine-learned potential, ±0.004 eV)

| conformer | shape | energy above the lowest (eV) |
| --- | --- | --- |
| 1 | C1-S2-C5-C6 135°; N7-C8-C9-C10 180°; C9-C10-N11-O12 -27°; C10-N11-O12-H27 64°; C9-C10-C13-C14 -18°; hydrogen bond O12-H···N19 1.69 Å | 0.000 |
| 2 | C1-S2-C5-C6 -130°; N7-C8-C9-C10 -4°; C9-C10-N11-O12 -31°; C10-N11-O12-H27 68°; C9-C10-C13-C14 -20°; hydrogen bond O12-H···N7 1.74 Å | 0.038 |
| 3 | C1-S2-C5-C6 140°; N7-C8-C9-C10 -173°; C9-C10-N11-O12 137°; C10-N11-O12-H27 128°; C9-C10-C13-C14 144°; hydrogen bond N11-H···N19 1.96 Å | 0.128 |
| 4 | C1-S2-C5-C6 -136°; N7-C8-C9-C10 4°; C9-C10-N11-O12 135°; C10-N11-O12-H27 126°; C9-C10-C13-C14 143°; hydrogen bond N11-H···N7 1.99 Å | 0.155 |